Reaction energies (computed, gas phase, 298.15 K, from a machine-learned potential, ±3 kJ/mol):

| reaction | type | reaction enthalpy (kJ/mol) |
| --- | --- | --- |
| C#Cc1c(C(=O)OC(=O)OC)ccc(NC(=O)O)c1C + C (methane) -> C#C (acetylene) + COC(=O)OC(=O)c1ccc(NC(=O)O)c(C)c1C | exchange of groups with methane | 37.9 |
| C#Cc1c(C(=O)OC(=O)OC)ccc(NC(=O)O)c1C + CN (methylamine) -> C#Cc1c(C(=O)OC(=O)OC)ccc(NC(=O)NC)c1C + O (water) | condensation of the acid with methylamine | -13.5 |
| C#Cc1c(C(=O)OC(=O)OC)ccc(NC(=O)O)c1C + ClCl (chlorine) -> C#Cc1c(C(=O)OC(=O)OCCl)ccc(NC(=O)O)c1C + Cl (hydrogen chloride) | chlorination of a saturated carbon | -113.8 |
| C#Cc1c(C(=O)OC(=O)OC)ccc(NC(=O)O)c1C + ClCl (chlorine) -> C#Cc1c(C(=O)OC(=O)OC)ccc(NC(=O)O)c1CCl + Cl (hydrogen chloride) | chlorination of a saturated carbon | -113.6 |
| C#Cc1c(CN)cnnc1CC=C + Cl (hydrogen chloride) -> C#Cc1c(CN)cnnc1CC(C)Cl | addition of hydrogen chloride to the C=C bond | -76.7 |
| C#Cc1c(CN)cnnc1CC=C + BrBr (bromine) -> C#Cc1c(CN)cnnc1CC(Br)CBr | addition of bromine to the C=C bond | -125.9 |
| C#Cc1c(CN)cnnc1CC=C + ClCl (chlorine) -> C#Cc1c(CC=C)nnc(Cl)c1CN + Cl (hydrogen chloride) | chlorination of the aromatic ring | -121.9 |
| C#Cc1c(CN)cnnc1CC=C + [H][H] (hydrogen) -> C#Cc1c(CN)cnnc1CCC | hydrogenation of the C=C bond | -128.1 |
| C#Cc1c(F)ncc(NC(C)=O)c1C + C (methane) -> C#Cc1c(F)ncc(NC=O)c1C + CC (ethane) | exchange of groups with methane | 38.3 |
| C#Cc1c(F)ncc(NC(C)=O)c1C + ClCl (chlorine) -> C#Cc1c(F)nc(Cl)c(NC(C)=O)c1C + Cl (hydrogen chloride) | chlorination of the aromatic ring | -127.8 |
| C#Cc1c(F)ncc(NC(C)=O)c1C + ClCl (chlorine) -> C#Cc1c(F)ncc(NC(=O)CCl)c1C + Cl (hydrogen chloride) | chlorination of a saturated carbon | -112.3 |
| C#Cc1c(F)ncc(NC(C)=O)c1C + [H][H] (hydrogen) -> C=Cc1c(F)ncc(NC(C)=O)c1C | hydrogenation of the C#C bond to C=C | -162.5 |